# Effects of one substituent, calculated (gas phase, 298.15 K, machine-learned potential, ±0.5 kcal/mol)

## Bond dissociation enthalpy

| substituent | molecule | product | bond dissociation enthalpy (kcal/mol) |
| --- | --- | --- | --- |
| trifluoromethyl | NC(NC(=O)c1ccccc1)C(F)(F)F | NC(N[C]=O)C(F)(F)F + [c]1ccccc1 | 102.6 |
| aminomethyl | NCC(N)NC(=O)c1ccccc1 | NCC(N)N[C]=O + [c]1ccccc1 | 101.2 |
| cyano | N#CC(N)NC(=O)c1ccccc1 | N#CC(N)N[C]=O + [c]1ccccc1 | 102.8 |
| phenyl | NC(NC(=O)c1ccccc1)c1ccccc1 | NC(N[C]=O)c1ccccc1 + [c]1ccccc1 | 101.4 |
| methoxy | COC(N)NC(=O)c1ccccc1 | COC(N)N[C]=O + [c]1ccccc1 | 101.5 |
| dimethylamino | CN(C)C(N)NC(=O)c1ccccc1 | CN(C)C(N)N[C]=O + [c]1ccccc1 | 100.5 |
| fluoro | NC(F)NC(=O)c1ccccc1 | NC(F)N[C]=O + [c]1ccccc1 | 101.6 |
| acetamido | CC(=O)NC(N)NC(=O)c1ccccc1 | CC(=O)NC(N)N[C]=O + [c]1ccccc1 | 101.5 |
| benzyl | NC(Cc1ccccc1)NC(=O)c1ccccc1 | NC(Cc1ccccc1)N[C]=O + [c]1ccccc1 | 101.3 |
| ethyl | CCC(N)NC(=O)c1ccccc1 | CCC(N)N[C]=O + [c]1ccccc1 | 100.8 |
| H | NCNC(=O)c1ccccc1 | NCN[C]=O + [c]1ccccc1 | 101.1 |
| amino | NC(N)NC(=O)c1ccccc1 | NC(N)N[C]=O + [c]1ccccc1 | 101.2 |

| substituent | molecule | product | bond dissociation enthalpy (kcal/mol) |
| --- | --- | --- | --- |
| formyl | O=Cc1ccc(S)cn1 | O=Cc1c[c]c(S)cn1 + [H] | 112.7 |
| dimethylamino | CN(C)c1ccc(S)cn1 | CN(C)c1c[c]c(S)cn1 + [H] | 112.6 |
| methylthio | CSc1ccc(S)cn1 | CSc1c[c]c(S)cn1 + [H] | 112.6 |
| acetoxy | CC(=O)Oc1ccc(S)cn1 | CC(=O)Oc1c[c]c(S)cn1 + [H] | 113.1 |
| fluoro | Fc1ccc(S)cn1 | Fc1c[c]c(S)cn1 + [H] | 113.4 |
| H | Sc1cccnc1 (3-mercaptopyridine) | Sc1[c]ccnc1 + [H] | 112.5 |
| methoxy | COc1ccc(S)cn1 | COc1c[c]c(S)cn1 + [H] | 113.1 |
| cyclopropyl | Sc1ccc(C2CC2)nc1 | Sc1[c]cc(C2CC2)nc1 + [H] | 112.1 |
| hydroxy | Oc1ccc(S)cn1 | Oc1c[c]c(S)cn1 + [H] | 113.2 |
| benzyl | Sc1ccc(Cc2ccccc2)nc1 | Sc1[c]cc(Cc2ccccc2)nc1 + [H] | 112.6 |
| vinyl | C=Cc1ccc(S)cn1 | C=Cc1c[c]c(S)cn1 + [H] | 112.5 |
| amino | Nc1ccc(S)cn1 | Nc1c[c]c(S)cn1 + [H] | 112.9 |

## Deprotonation enthalpy

| substituent | molecule | product | deprotonation enthalpy (kcal/mol) |
| --- | --- | --- | --- |
| mercapto | CC(=O)OC(S)C[SiH3] | [CH2-]C(=O)OC(S)C[SiH3] | 361.3 |
| isopropyl | CC(=O)OC(C[SiH3])C(C)C | [CH2-]C(=O)OC(C[SiH3])C(C)C | 367.3 |
| cyano | CC(=O)OC(C#N)C[SiH3] | [CH2-]C(=O)OC(C#N)C[SiH3] | 356.2 |
| methylthio | CSC(C[SiH3])OC(C)=O | [CH2-]C(=O)OC(C[SiH3])SC | 361.3 |
| dihydroxyboryl | CC(=O)OC(C[SiH3])B(O)O | [CH2-]C(=O)OC(C[SiH3])B(O)O | 363.2 |
| H | CC(=O)OCC[SiH3] | [CH2-]C(=O)OCC[SiH3] | 368.8 |
| 2-oxopropyl | CC(=O)CC(C[SiH3])OC(C)=O | [CH2-]C(=O)OC(C[SiH3])CC(C)=O | 360.8 |